Calculated dissociation curves (gas phase, molecules kept rigid in the shapes that they have in contact, zero with the same shapes far apart, machine-learned potential, ±0.4 kJ/mol)

NCCN and benzene, c1ccccc1, C···C

distance (Å)  energy (kJ/mol)
3.31          -8
3.51          -15
3.71          -16
3.91          -16
4.11          -14
4.41          -11
4.71          -8
5.21          -5
5.71          -3
6.71          -1
7.71          -1
9.71          0

methoxide, C[O-] and methyl formate, COC=O, O···H

distance (Å)  energy (kJ/mol)
1.46          -88
1.66          -110
1.86          -116
2.06          -112
2.26          -105
2.56          -92
2.86          -79
3.36          -60
3.86          -47
4.86          -30
5.86          -21
7.86          -11

dimethyl sulfide, CSC and acetaldehyde, CC=O, S···C

distance (Å)  energy (kJ/mol)
2.87          -11
3.07          -19
3.27          -21
3.47          -20
3.67          -18
3.97          -14
4.27          -11
4.77          -7
5.27          -4
6.27          -2
7.27          -1
9.27          0

C/C([SiH3])=N/O and ethylene oxide, C1CO1, H···O

distance (Å)  energy (kJ/mol)
1.39          -7
1.59          -34
1.79          -39
1.99          -37
2.19          -31
2.49          -23
2.79          -16
3.29          -9
3.79          -5
4.79          -2
5.79          -1
7.79          0

fluoromethane, CF and bromomethane, CBr, C···Br

distance (Å)  energy (kJ/mol)
3.38          -4
3.58          -10
3.78          -11
3.98          -10
4.18          -9
4.48          -7
4.78          -5
5.28          -3
5.78          -2
6.78          -1
7.78          -1
9.78          0

[SiH3]/C=C/CS and acetic acid, CC(=O)O, S···H

distance (Å)  energy (kJ/mol)
1.99          -8
2.19          -18
2.39          -21
2.59          -19
2.79          -17
3.09          -13
3.39          -9
3.89          -5
4.39          -3
5.39          -1
6.39          0
8.39          0